## Geometry and vibrations, calculated (isolated molecules, Å, at the energy minimum)

### C=C[C@@H]1CCN(C(=C)C(N)=O)[C@H](NC(=O)CC(N)=O)[C@H]1NC, C14H23N5O3

45
C=C[C@@H]1CCN(C(=C)C(N)=O)[C@H](NC(=O)CC(N)=O)[C@H]1NC
N -0.516 -3.265 -1.305
H -0.891 1.524 4.951
O -1.501 -2.503 -3.202
C -0.051 0.845 5.029
N 1.589 1.504 1.758
H -2.353 -0.216 -2.972
H 2.768 0.929 -2.963
H 1.501 -0.425 -1.140
C 0.915 1.325 -1.938
H -0.201 -4.090 -1.783
C 0.916 2.797 1.829
O 0.234 2.333 -1.902
C 0.052 0.365 0.144
C -1.297 -0.996 -1.357
O 1.733 -1.446 -2.929
C 1.312 -0.490 -3.566
C -1.958 -0.022 -1.985
C 1.702 0.925 -3.184
H 1.484 1.657 -3.956
C -1.718 -1.079 0.995
H -0.071 -1.490 -4.631
H -2.235 -2.014 0.778
H -0.012 0.199 -4.950
C 0.363 0.138 3.980
C -0.291 0.165 2.634
H -0.404 -1.979 2.432
H -1.847 -1.245 3.126
H 0.285 2.832 2.716
N 1.042 0.448 -0.904
H 1.216 -0.526 4.082
N -0.707 -0.878 -0.051
H 1.675 3.568 1.942
C -1.076 -1.119 2.366
C -1.115 -2.316 -2.057
H 0.311 3.045 0.951
H -2.092 0.957 -1.551
H -1.000 1.000 2.607
H -2.467 -0.275 0.958
H -0.579 1.256 0.056
H 2.293 1.535 1.033
C 0.739 0.351 1.519
H 1.393 -0.529 1.527
N 0.441 -0.620 -4.589
H 0.441 0.773 5.988
H -0.022 -2.948 -0.488

Frequencies (harmonic, cm-1): 40, 46, 58, 72, 76, 81, 88, 98, 102, 123, 124, 143, 170, 183, 211, 226, 238, 257, 283, 294, 328, 342, 359, 391, 417, 428, 438, 447, 477, 482, 515, 526, 535, 541, 559, 565, 592, 629, 643, 649, 661, 682, 735, 742, 773, 797, 810, 822, 852, 895, 906, 912, 931, 960, 965, 971, 974, 1002, 1012, 1024, 1054, 1076, 1089, 1108, 1115, 1129, 1153, 1162, 1170, 1182, 1191, 1196, 1216, 1233, 1246, 1268, 1276, 1290, 1303, 1322, 1328, 1341, 1357, 1382, 1390, 1394, 1399, 1414, 1421, 1426, 1462, 1465, 1480, 1485, 1506, 1507, 1511, 1532, 1567, 1596, 1646, 1670, 1694, 1737, 1753, 1755, 2957, 2997, 3002, 3018, 3034, 3038, 3084, 3085, 3089, 3093, 3126, 3137, 3146, 3156, 3163, 3233, 3262, 3502, 3536, 3542, 3572, 3699, 3712
Zero-point energy: 239.3 kcal/mol
Entropy at 298.15 K (vibrations below 60 cm^-1 counted as 60): 654.1 J/(mol K)
Rotational constants (GHz): 0.480, 0.213, 0.171

### C=C[C@@H]1CCN(C(F)F)C[C@@H]1CCO, C10H17F2NO

31
C=C[C@@H]1CCN(C(F)F)C[C@@H]1CCO
H -0.063 -0.806 1.684
H -1.793 -1.976 -3.005
H 2.006 -0.126 0.868
H -1.763 -1.041 1.275
H -2.599 0.255 2.899
H 2.972 0.139 -2.020
H 1.058 2.630 -0.301
C 1.923 0.086 -0.192
C -0.552 -0.423 -0.389
H -1.125 -2.484 -0.579
C -0.124 1.888 1.329
H -0.438 2.869 1.677
C -1.801 0.988 2.800
C 0.228 1.939 -0.147
H 3.949 -0.387 -0.542
H 0.204 -3.043 -2.562
O -1.000 -1.452 -3.135
C -0.897 -0.400 1.095
C -0.265 -1.854 -0.832
H 0.671 0.647 -1.792
C 3.004 -0.065 -0.957
F -0.892 0.731 3.809
H 0.589 -2.255 -0.278
N -1.234 0.954 1.523
C 0.593 0.556 -0.707
H -0.635 2.322 -0.694
H -1.430 -0.063 -0.930
F -2.286 2.221 3.072
C 0.028 -1.993 -2.316
H 0.929 -1.443 -2.579
H 0.746 1.586 1.924

Frequencies (harmonic, cm-1): 47, 57, 69, 86, 99, 146, 172, 210, 220, 262, 262, 290, 309, 325, 359, 419, 431, 478, 531, 544, 582, 619, 702, 746, 794, 833, 862, 874, 936, 941, 966, 984, 1000, 1011, 1026, 1041, 1049, 1091, 1099, 1117, 1124, 1151, 1164, 1188, 1196, 1220, 1252, 1264, 1285, 1310, 1322, 1329, 1353, 1365, 1373, 1376, 1377, 1395, 1403, 1411, 1421, 1430, 1450, 1470, 1480, 1485, 1507, 1522, 1524, 1687, 2971, 2998, 3007, 3029, 3041, 3046, 3053, 3059, 3068, 3096, 3116, 3121, 3122, 3136, 3149, 3230, 3843
Zero-point energy: 168.0 kcal/mol
Entropy at 298.15 K (vibrations below 60 cm^-1 counted as 60): 500.2 J/(mol K)
Rotational constants (GHz): 1.106, 0.378, 0.334

### C=C[C@@H]1CCN(C(F)F)C[C@H]1CCO, C10H17F2NO

31
C=C[C@@H]1CCN(C(F)F)C[C@H]1CCO
H -0.873 1.803 -0.752
H -0.274 -1.027 -2.121
C 0.654 -1.057 0.445
C 1.287 -0.324 1.631
H 0.369 -4.521 0.778
H 2.496 1.041 0.485
C -2.201 -0.129 -2.046
O -3.207 0.105 -1.067
C -0.029 1.191 -0.433
C 0.202 -2.421 0.863
F 1.780 3.509 -0.233
F 1.058 3.749 1.797
H -1.289 -0.157 0.620
H 1.523 -3.569 -0.307
H -3.953 0.529 -1.492
H 2.152 -0.886 1.986
H 0.702 1.167 -1.257
N 0.545 1.810 0.756
C -0.501 -0.225 -0.135
C 0.724 -3.565 0.422
C 1.711 1.081 1.251
C 0.735 3.186 0.611
H -2.599 -0.720 -2.874
H -0.601 -2.449 1.596
H -0.155 3.667 0.211
H -1.842 0.819 -2.458
C -1.072 -0.891 -1.385
H 2.107 1.611 2.114
H -1.430 -1.887 -1.121
H 1.416 -1.168 -0.336
H 0.566 -0.271 2.450

Frequencies (harmonic, cm-1): 39, 58, 63, 77, 100, 136, 166, 199, 222, 255, 257, 287, 317, 328, 355, 413, 447, 480, 503, 524, 563, 589, 683, 755, 786, 839, 876, 890, 935, 939, 970, 995, 1001, 1015, 1024, 1049, 1070, 1108, 1109, 1125, 1131, 1162, 1171, 1192, 1215, 1218, 1252, 1260, 1288, 1297, 1305, 1322, 1328, 1347, 1364, 1373, 1382, 1393, 1396, 1407, 1431, 1449, 1456, 1464, 1482, 1486, 1501, 1516, 1539, 1692, 2946, 2980, 2995, 3008, 3026, 3038, 3045, 3051, 3081, 3091, 3094, 3119, 3123, 3128, 3142, 3233, 3858
Zero-point energy: 167.7 kcal/mol
Entropy at 298.15 K (vibrations below 60 cm^-1 counted as 60): 504.6 J/(mol K)
Rotational constants (GHz): 0.839, 0.439, 0.321

### C=C[C@@H]1CCN([C@@H](OCC)N(CNC(N)=O)c2ccnc(C)n2)C1, C16H26N6O2

50
C=C[C@@H]1CCN([C@@H](OCC)N(CNC(N)=O)c2ccnc(C)n2)C1
H -3.801 3.109 0.584
N -1.062 -0.144 -0.642
H 2.760 1.140 1.252
H 1.137 -4.161 -1.636
H -2.227 -1.277 -1.927
H 5.004 -1.620 3.220
H 3.824 -0.523 4.116
C 1.696 0.762 3.084
H 1.006 -1.327 1.442
H 3.970 -1.099 1.113
C 0.239 0.992 2.639
C -1.079 0.241 0.756
H -0.099 2.016 2.775
H -3.580 0.166 1.394
N 0.219 0.643 1.210
H -0.441 0.340 3.204
C 2.416 0.272 1.823
N -0.634 -2.436 -1.352
C -4.101 2.250 1.181
H -3.456 0.784 -0.261
O -0.546 -3.175 0.802
H 0.634 3.703 -2.414
C -1.614 -1.426 -1.043
N 1.034 -3.886 -0.675
C 0.344 2.664 -2.501
C 4.161 -0.946 3.180
H -0.299 2.475 -0.457
C 1.275 -0.348 1.023
O -1.925 1.334 1.010
H -0.063 -2.221 -2.154
C 3.577 -0.651 2.020
C 0.336 0.157 -5.129
H 1.289 -0.374 -5.134
H -0.455 -0.569 -5.303
H 1.512 -0.471 -0.033
C -3.294 1.036 0.792
H 0.355 0.895 -5.925
C -0.167 1.999 -1.412
C 0.144 0.834 -3.807
C -0.521 0.654 -1.619
H -2.224 -1.799 -0.226
N -0.356 0.078 -2.818
H -5.161 2.066 1.015
H 1.276 -4.591 -0.002
H 1.728 -0.009 3.852
H 2.150 1.661 3.495
N 0.509 2.107 -3.714
H -1.454 -0.643 1.298
C -0.091 -3.169 -0.329
H -3.948 2.488 2.231

Frequencies (harmonic, cm-1): 20, 33, 35, 40, 45, 46, 57, 68, 75, 81, 86, 96, 106, 145, 155, 180, 201, 206, 212, 253, 262, 281, 295, 322, 334, 389, 403, 403, 413, 427, 447, 499, 503, 522, 553, 574, 582, 583, 597, 645, 665, 674, 709, 745, 748, 786, 789, 827, 828, 844, 892, 901, 911, 930, 934, 946, 978, 996, 999, 1002, 1014, 1021, 1035, 1048, 1058, 1062, 1069, 1106, 1114, 1129, 1137, 1146, 1152, 1153, 1165, 1192, 1205, 1217, 1224, 1240, 1245, 1256, 1284, 1303, 1305, 1307, 1309, 1316, 1332, 1351, 1364, 1367, 1375, 1379, 1401, 1405, 1411, 1424, 1439, 1451, 1454, 1460, 1467, 1488, 1492, 1493, 1503, 1509, 1520, 1529, 1534, 1537, 1543, 1603, 1633, 1639, 1693, 1766, 2936, 2966, 2981, 2993, 3024, 3034, 3048, 3050, 3066, 3087, 3099, 3104, 3122, 3122, 3131, 3134, 3136, 3154, 3162, 3163, 3175, 3240, 3264, 3588, 3602, 3708
Zero-point energy: 268.4 kcal/mol
Entropy at 298.15 K (vibrations below 60 cm^-1 counted as 60): 714.3 J/(mol K)
Rotational constants (GHz): 0.248, 0.189, 0.167